Calculated conformers (isolated molecules, atoms numbered as in the SMILES, hydrogens last, machine-learned potential, ±0.1 kcal/mol)

**CC(C)(C)CC(=O)Nc1cnc(C(=O)S)c(C(F)(F)F)c1**

| conformer | shape | energy above the lowest (kcal/mol) |
| --- | --- | --- |
| 1 | C1-C2-C5-C6 -176°; C2-C5-C6-O7 -79°; C5-C6-N8-C9 -175°; C6-N8-C9-C10 175°; N11-C12-C13-O14 -178° | 0.00 |
| 2 | C1-C2-C5-C6 64°; C2-C5-C6-O7 -79°; C5-C6-N8-C9 -177°; C6-N8-C9-C10 174°; N11-C12-C13-O14 177° | 0.01 |
| 3 | C1-C2-C5-C6 66°; C2-C5-C6-O7 -77°; C5-C6-N8-C9 -175°; C6-N8-C9-C10 -2°; N11-C12-C13-O14 179° | 0.29 |
| 4 | C1-C2-C5-C6 180°; C2-C5-C6-O7 2°; C5-C6-N8-C9 -179°; C6-N8-C9-C10 179°; N11-C12-C13-O14 180° | 0.88 |
| 5 | C1-C2-C5-C6 57°; C2-C5-C6-O7 77°; C5-C6-N8-C9 178°; C6-N8-C9-C10 0°; N11-C12-C13-O14 -177° | 1.22 |

**CC(C)(C)CC(=O)ON(CN)c1nc(F)no1**

| conformer | shape | energy above the lowest (kcal/mol) |
| --- | --- | --- |
| 1 | C1-C2-C5-C6 67°; C2-C5-C6-O7 88°; C5-C6-O8-N9 180°; C6-O8-N9-C10 74°; O8-N9-C10-N11 149° | 0.00 |
| 2 | C1-C2-C5-C6 -53°; C2-C5-C6-O7 -74°; C5-C6-O8-N9 -173°; C6-O8-N9-C10 -93°; O8-N9-C10-N11 -64° | 0.22 |
| 3 | C1-C2-C5-C6 -57°; C2-C5-C6-O7 -73°; C5-C6-O8-N9 180°; C6-O8-N9-C10 -111°; O8-N9-C10-N11 68° | 1.11 |
| 4 | C1-C2-C5-C6 170°; C2-C5-C6-O7 -93°; C5-C6-O8-N9 -180°; C6-O8-N9-C10 -121°; O8-N9-C10-N11 69° | 1.24 |
| 5 | C1-C2-C5-C6 -172°; C2-C5-C6-O7 -68°; C5-C6-O8-N9 -180°; C6-O8-N9-C10 132°; O8-N9-C10-N11 -70° | 2.22 |

**CC(C)(C)CC(=O)c1cc(OC(F)(F)F)nnn1**

| conformer | shape | energy above the lowest (kcal/mol) |
| --- | --- | --- |
| 1 | C1-C2-C5-C6 56°; C2-C5-C6-O7 82°; C5-C6-C8-C9 176°; C9-C10-O11-C12 180°; C10-O11-C12-F13 62° | 0.00 |
| 2 | C1-C2-C5-C6 180°; C2-C5-C6-O7 0°; C5-C6-C8-C9 180°; C9-C10-O11-C12 180°; C10-O11-C12-F13 -180° | 0.43 |
| 3 | C1-C2-C5-C6 -56°; C2-C5-C6-O7 -82°; C5-C6-C8-C9 -176°; C9-C10-O11-C12 -2°; C10-O11-C12-F13 -60° | 1.07 |
| 4 | C1-C2-C5-C6 -62°; C2-C5-C6-O7 0°; C5-C6-C8-C9 180°; C9-C10-O11-C12 0°; C10-O11-C12-F13 180° | 1.51 |